## Bond strengths (calculated, gas phase, 298.15 K, ±1.9 kJ/mol)

### CCC(=C=O)CCCO

bond	radicals formed	bond dissociation enthalpy (kJ/mol)
O-H	CCC(=C=O)CCC[O] + hydrogen atom ([H])	440.0
C-H	[CH2]CC(=C=O)CCCO + hydrogen atom ([H])	424.5
C-H	CCC(=C=O)C[CH]CO + hydrogen atom ([H])	419.1
C-H	CCC(=C=O)CC[CH]O + hydrogen atom ([H])	399.0
C-O	[CH2]CCC(=C=O)CC + hydroxyl radical ([OH])	395.1
C-C	CC[C]=C=O + [CH2]CCO	375.3
C-H	CCC(=C=O)[CH]CCO + hydrogen atom ([H])	370.6
C-C	ethyl radical ([CH2]C) + O=C=[C]CCCO	368.8
C-H	C[CH]C(=C=O)CCCO + hydrogen atom ([H])	365.8
C-C	[CH2]CC(=C=O)CC + [CH2]O	364.8
C-C	[CH2]C(=C=O)CC + [CH2]CO	327.5
C-C	methyl radical ([CH3]) + [CH2]C(=C=O)CCCO	323.7

### CC(CF)CC=O

bond	radicals formed	bond dissociation enthalpy (kJ/mol)
C-F	[CH2]C(C)CC=O + fluorine atom ([F])	475.9
C-H	[CH2]C(CF)CC=O + hydrogen atom ([H])	428.1
C-H	CC([CH]F)CC=O + hydrogen atom ([H])	418.2
C-H	C[C](CF)CC=O + hydrogen atom ([H])	409.0
C-H	CC([CH]C=O)CF + hydrogen atom ([H])	383.5
C-C	C[CH]CC=O + [CH2]F	380.9
C-C	methyl radical ([CH3]) + O=CC[CH]CF	375.9
C-H	CC(CF)C[C]=O + hydrogen atom ([H])	374.6
C-C	[CH2]C(C)CF + formyl radical ([CH]=O)	352.4
C-C	C[CH]CF + [CH2]C=O	344.9

### CN=CCc1cccs1

bond	radicals formed	bond dissociation enthalpy (kJ/mol)
C-H	CN=CCc1cc[c]s1 + hydrogen atom ([H])	491.7
C-H	CN=CCc1[c]ccs1 + hydrogen atom ([H])	482.6
C-H	CN=CCc1c[c]cs1 + hydrogen atom ([H])	482.6
C-H	CN=[C]Cc1cccs1 + hydrogen atom ([H])	409.7
C-C	[CH2]C=NC + [c]1cccs1	403.5
C-H	[CH2]N=CCc1cccs1 + hydrogen atom ([H])	372.9
C-H	CN=C[CH]c1cccs1 + hydrogen atom ([H])	328.3
C-N	methyl radical ([CH3]) + [N]=CCc1cccs1	313.5
C-C	[CH]=NC + [CH2]c1cccs1	313.4

### ONc1ccncn1

bond	radicals formed	bond dissociation enthalpy (kJ/mol)
C-H	ONc1[c]cncn1 + hydrogen atom ([H])	482.4
C-H	ONc1ccn[c]n1 + hydrogen atom ([H])	455.0
C-H	ONc1c[c]ncn1 + hydrogen atom ([H])	449.2
C-N	[NH]O + [c]1ccncn1	360.3
N-H	O[N]c1ccncn1 + hydrogen atom ([H])	327.9
O-H	[O]Nc1ccncn1 + hydrogen atom ([H])	309.0
N-O	hydroxyl radical ([OH]) + [NH]c1ccncn1	242.3

### C#CCCCN=O

bond	radicals formed	bond dissociation enthalpy (kJ/mol)
C-H	[C]#CCCCN=O + hydrogen atom ([H])	558.0
C-C	[C]#C + [CH2]CCN=O	523.9
C-H	C#CC[CH]CN=O + hydrogen atom ([H])	412.5
C-H	C#C[CH]CCN=O + hydrogen atom ([H])	373.6
C-C	C#C[CH2] + [CH2]CN=O	323.7
C-H	C#CCC[CH]N=O + hydrogen atom ([H])	289.6
C-C	C#CC[CH2] + [CH2]N=O	254.9
C-N	C#CCC[CH2] + [N]=O	167.6

### NC1CCC1Cl

bond	radicals formed	bond dissociation enthalpy (kJ/mol)
C-H	NC1[CH]CC1Cl + hydrogen atom ([H])	424.4
C-H	NC1C[CH]C1Cl + hydrogen atom ([H])	424.0
N-H	[NH]C1CCC1Cl + hydrogen atom ([H])	421.7
C-H	NC1CC[C]1Cl + hydrogen atom ([H])	410.3
C-H	N[C]1CCC1Cl + hydrogen atom ([H])	384.4
C-N	amino radical ([NH2]) + ClC1[CH]CC1	375.0
C-Cl	NC1[CH]CC1 + chlorine atom ([Cl])	370.7